**Enthalpies of isomers of C9H13O2P, computed (gas phase, 298.15 K, from a machine-learned potential, ±2 kJ/mol)**

isomer: enthalpy above the lowest of these (kJ/mol)
CP(C)CC(=O)Cc1ccco1: 0
C=C/C=C(\C(C)=O)C(=O)P(C)C: 58
CC#C[C@H]1COC(=O)[C@@H]1P(C)C: 63
CC#CC(=O)CCC(=O)P(C)C: 116
C#CCCC(=O)C(=O)CP(C)C: 131
C#C[C@H](C=C)OC(=O)CP(C)C: 151